# Geometry, computed (isolated molecules, Å, at the energy minimum)

28
C12H14O2
H -2.868 2.958 -1.524
H 1.920 -2.055 -0.457
O -0.636 -2.012 -1.185
O -1.209 -1.226 0.845
H 4.255 1.295 0.845
H -0.297 -2.021 2.448
C 3.394 0.653 0.959
H -3.162 1.586 -2.685
H 2.629 1.713 2.663
H 3.907 -0.598 -0.707
H 0.663 0.240 2.923
H -0.743 0.938 -2.551
C -1.133 1.585 -1.778
C 2.089 -1.239 0.231
C 1.374 0.059 2.127
C 1.171 -1.009 1.253
H -0.432 2.310 -1.395
C 2.479 0.889 1.981
H -2.077 1.334 0.199
C -2.481 -0.473 -0.980
C -2.586 1.970 -1.855
C -2.123 0.986 -0.822
C -0.045 -1.875 1.402
C -1.351 -1.337 -0.489
C 3.199 -0.412 0.087
H -2.641 -0.714 -2.029
H -3.387 -0.707 -0.420
H 0.093 -2.837 0.915
SMILES: O=C(CC1CC1)OCc1ccccc1